**Bonds broken and formed (computed, isolated molecules, 298.15 K, bond dissociation enthalpies in kJ/mol, from a machine-learned potential, ±1.9 kJ/mol)**

C=CC(O)C#N + chloromethane, CCl -> methane, C + N#CC(O)C=CCl
Broken: H-C in C=CC(O)C#N 469, C-Cl in chloromethane, CCl 350
Formed: H-C in methane, C 438, C-Cl in N#CC(O)C=CCl 397
ΔH = 819 - 835 = -16 kJ/mol

C=CC(O)C(=C)C + chloromethane, CCl -> methanol, CO + C=CC(Cl)C(=C)C
Broken: O-C in C=CC(O)C(=C)C 300, C-Cl in chloromethane, CCl 350
Formed: O-C in methanol, CO 384, C-Cl in C=CC(Cl)C(=C)C 254
ΔH = 650 - 638 = 12 kJ/mol

C=CC(O)C(C)C + hydrogen chloride, Cl -> vinyl chloride, C=CCl + CC(C)CO
Broken: C-C in C=CC(O)C(C)C 408, Cl-H in hydrogen chloride, Cl 431
Formed: C-Cl in vinyl chloride, C=CCl 396, C-H in CC(C)CO 399
ΔH = 839 - 795 = 44 kJ/mol

C=CC(O)C=Cc1ccc(N)cc1 + chlorine, ClCl -> C=CC(O)C=Cc1ccc(N)c(Cl)c1 + hydrogen chloride, Cl
Broken: C-H in C=CC(O)C=Cc1ccc(N)cc1 474, Cl-Cl in chlorine, ClCl 242
Formed: C-Cl in C=CC(O)C=Cc1ccc(N)c(Cl)c1 411, H-Cl in hydrogen chloride, Cl 431
ΔH = 716 - 842 = -126 kJ/mol

C=CC(O)C=O + hydrogen, [H][H] -> C=CCC=O + water, O
Broken: C-O in C=CC(O)C=O 319, H-H in hydrogen, [H][H] 435
Formed: C-H in C=CCC=O 334, O-H in water, O 496
ΔH = 754 - 830 = -76 kJ/mol